Distorted molecules: calculated positions (Å), displacements from the relaxed shape (Å), forces (kcal/mol/Å, ±0.2) and work on the way back, half of force times distance (kcal/mol); atoms in the order of the SMILES, hydrogens last

O=C(O)C/C=C/C=C/[N+](=O)[O-]

atom,x (Å),y (Å),z (Å),dx (Å),dy (Å),dz (Å),Fx (kcal/mol/Å),Fy (kcal/mol/Å),Fz (kcal/mol/Å),work (kcal/mol)
O1,3.414,-0.003,0.444,0.043,-0.061,-0.017,-1.9,14.0,6.1,0.5
C2,3.036,0.917,-0.223,0.043,-0.016,0.048,-28.3,3.4,-48.1,1.8
O3,3.821,1.564,-1.149,0.006,-0.045,-0.053,-15.9,-1.7,25.0,0.7
C4,1.570,1.471,-0.399,-0.007,0.033,-0.020,26.4,-51.0,42.3,1.4
C5,0.588,0.533,0.289,-0.016,-0.019,-0.032,124.6,64.1,68.5,2.7
C6,-0.462,0.082,-0.221,0.071,-0.035,0.015,-133.9,-8.0,-128.8,5.6
C7,-1.466,-0.690,0.427,0.000,0.040,-0.049,15.9,-24.1,45.5,1.6
C8,-2.562,-1.160,-0.134,0.039,0.011,-0.064,-9.4,-27.8,82.1,3.0
N9,-3.502,-2.024,0.714,0.001,-0.003,0.031,-21.3,6.2,-77.1,1.2
O10,-3.247,-2.359,1.823,-0.031,-0.035,-0.009,23.1,0.1,42.5,0.6
O11,-4.520,-2.403,0.100,-0.006,-0.021,0.009,18.8,14.1,5.1,0.2
H12,4.707,1.288,-0.930,0.007,0.038,0.025,18.4,-5.1,-3.5,0.1
H13,1.328,1.553,-1.422,0.004,-0.015,0.008,0.5,5.2,-27.6,0.1
H14,1.632,2.439,0.051,0.057,0.000,-0.015,-9.3,17.1,7.4,0.3
H15,0.828,0.300,1.335,-0.025,0.044,0.002,-0.4,-1.0,-9.7,0.0
H16,-0.812,0.410,-1.301,-0.032,0.013,-0.046,25.6,-15.1,44.9,1.5
H17,-1.245,-0.977,1.475,-0.008,0.046,-0.017,-8.4,1.8,-14.9,-0.2
H18,-2.942,-0.966,-1.051,0.019,0.002,0.013,-24.7,7.8,-59.7,0.6

Sum of the work: 21.7 kcal/mol. Energy above the relaxed shape: 21.7 kcal/mol

NC(=O)C1=NOCC1

atom,x (Å),y (Å),z (Å),dx (Å),dy (Å),dz (Å),Fx (kcal/mol/Å),Fy (kcal/mol/Å),Fz (kcal/mol/Å),work (kcal/mol)
N1,-2.223,1.111,-0.793,0.003,0.005,-0.016,14.3,-21.8,-7.3,0.0
C2,-1.325,1.097,0.141,-0.073,0.017,-0.016,92.0,-55.0,-24.9,3.6
O3,-1.218,1.770,1.111,0.010,-0.014,-0.039,-11.4,36.4,48.7,1.3
C4,-0.157,0.137,-0.199,0.000,0.032,-0.104,-10.4,39.1,117.4,5.5
N5,-0.132,-0.606,-1.169,0.009,0.007,-0.014,-3.3,-34.4,-71.6,-0.4
O6,0.992,-1.369,-1.196,-0.002,0.034,-0.028,25.8,-24.6,13.7,0.6
C7,1.667,-1.352,0.179,0.046,-0.027,0.037,-77.0,44.3,-30.1,2.9
C8,1.010,-0.081,0.793,-0.029,-0.006,0.007,14.1,-5.7,-4.4,0.2
H9,-2.905,1.738,-0.666,0.075,-0.019,0.001,-75.0,55.0,-0.4,3.3
H10,-2.174,0.456,-1.510,-0.007,-0.059,0.076,-2.7,-21.0,-30.2,0.5
H11,1.362,-2.246,0.659,0.011,-0.019,-0.032,-3.7,-18.8,11.8,0.0
H12,2.680,-1.314,-0.025,-0.013,-0.019,-0.007,43.2,3.2,-5.3,0.3
H13,0.774,-0.235,1.876,0.008,-0.029,0.047,-4.4,9.8,-26.2,0.8
H14,1.664,0.796,0.671,-0.023,-0.002,-0.041,-1.5,-6.4,8.8,0.2

Sum of the work: 18.8 kcal/mol. Energy above the relaxed shape: 18.7 kcal/mol

Cl/C=N\CC1CCC1

atom,x (Å),y (Å),z (Å),dx (Å),dy (Å),dz (Å),Fx (kcal/mol/Å),Fy (kcal/mol/Å),Fz (kcal/mol/Å),work (kcal/mol)
Cl1,-1.529,-0.212,-3.155,0.016,-0.072,-0.145,-2.0,17.4,21.6,2.2
C2,0.142,0.158,-2.893,-0.066,0.062,0.027,105.8,-16.1,21.7,3.7
N3,0.982,0.544,-1.887,0.139,-0.097,0.106,-88.9,-36.6,-127.4,11.2
C4,0.289,1.052,-0.842,0.088,-0.095,-0.048,-92.0,130.3,124.3,13.2
C5,0.500,0.189,0.477,-0.034,-0.056,0.104,-14.4,147.5,-73.8,7.7
C6,-0.095,0.672,1.926,0.014,0.112,0.185,-41.8,-124.6,-156.2,21.7
C7,-0.201,-0.873,1.889,0.040,0.088,-0.081,21.5,-95.9,144.7,9.6
C8,-0.107,-1.086,0.425,0.017,0.067,-0.016,-75.7,26.2,44.0,0.1
H9,0.657,-0.244,-3.772,-0.036,0.055,0.029,-0.8,7.8,7.5,-0.3
H10,-0.934,1.340,-0.889,-0.050,0.122,0.021,63.5,-32.2,-14.2,3.7
H11,0.623,2.236,-0.606,0.025,0.089,0.009,-3.4,-69.2,-12.0,3.2
H12,1.506,0.279,0.448,-0.111,0.125,-0.026,80.8,-20.6,20.0,6.0
H13,-0.991,1.132,1.648,0.098,0.111,0.040,-41.3,13.2,1.7,1.3
H14,0.457,1.283,2.431,-0.010,0.138,-0.024,82.0,63.0,80.6,-3.0
H15,0.759,-1.493,2.653,0.124,-0.136,0.170,-60.6,46.8,-58.7,11.9
H16,-1.104,-1.384,2.249,0.034,-0.056,-0.214,2.6,13.4,17.2,2.2
H17,0.328,-1.893,0.064,-0.112,0.112,-0.004,57.1,-81.1,-35.8,7.7
H18,-1.148,-1.103,0.063,-0.043,0.032,0.097,7.7,10.7,-5.3,0.3

Sum of the work: 102.4 kcal/mol. Energy above the relaxed shape: 108.1 kcal/mol